Proton affinities (computed, isolated molecules, 298.15 K, ±1.8 kJ/mol)

CS(=O)(=O)COCF:

| ion formed | atom | proton affinity (kJ/mol) |
| --- | --- | --- |
| CS(=O)(=[OH+])COCF | O | 801.2 |

N#Cc1ncncn1:

| ion formed | atom | proton affinity (kJ/mol) |
| --- | --- | --- |
| N#Cc1nc[nH+]cn1 | N | 795.1 |
| N#Cc1ncnc[nH+]1 | N | 787.5 |
| [NH+]#Cc1ncncn1 | N | 749.4 |

CCCC(CN)CO:

| ion formed | atom | proton affinity (kJ/mol) |
| --- | --- | --- |
| CCCC(C[NH3+])CO | N | 959.0 |

C#CC1CC1OC:

| ion formed | atom | proton affinity (kJ/mol) |
| --- | --- | --- |
| C#CC1CC1[OH+]C | O | 812.7 |

CS(=O)C[SiH2]CN:

| ion formed | atom | proton affinity (kJ/mol) |
| --- | --- | --- |
| CS(=O)C[SiH2]C[NH3+] | N | 989.2 |

COCC(N)CBr:

| ion formed | atom | proton affinity (kJ/mol) |
| --- | --- | --- |
| COCC([NH3+])CBr | N | 929.8 |

NCC1(Br)CCC1:

| ion formed | atom | proton affinity (kJ/mol) |
| --- | --- | --- |
| [NH3+]CC1(Br)CCC1 | N | 914.6 |